Calculated conformers of C[Si](C)(C)c1ccc(N)c(CN)c1/C=N/O (isolated molecules, atoms numbered as in the SMILES, hydrogens last, machine-learned potential, ±0.1 kcal/mol)

{"conformer": "1", "shape": "C1-Si2-C5-C6 123°; C7-C8-N9-H28 -16°; C8-C10-C11-N12 -71°; C10-C11-N12-H32 -65°; C10-C13-C14-N15 -44°; hydrogen bond N9-H···N12 2.23 Å", "delta_e_kcal_per_mol": 0.00}
{"conformer": "2", "shape": "C1-Si2-C5-C6 135°; C7-C8-N9-H28 -146°; C8-C10-C11-N12 -64°; C10-C11-N12-H32 -179°; C10-C13-C14-N15 131°; hydrogen bond N9-H···N12 2.16 Å", "delta_e_kcal_per_mol": 1.21}
{"conformer": "3", "shape": "C1-Si2-C5-C6 -127°; C7-C8-N9-H28 -16°; C8-C10-C11-N12 -60°; C10-C11-N12-H32 -63°; C10-C13-C14-N15 49°; hydrogen bond N9-H···N12 2.08 Å", "delta_e_kcal_per_mol": 1.67}
{"conformer": "4", "shape": "C1-Si2-C5-C6 111°; C7-C8-N9-H28 -23°; C8-C10-C11-N12 83°; C10-C11-N12-H32 -51°; C10-C13-C14-N15 41°", "delta_e_kcal_per_mol": 2.59}